Deprotonation enthalpies of CC(=O)C=CP (calculated, gas phase, 298.15 K, from a machine-learned potential, ±1.8 kJ/mol):

ion formed,atom,deprotonation enthalpy (kJ/mol)
[CH2-]C(=O)C=CP,C,1501.4